**Tautomers, calculated (isolated molecules, 298.15 K, ±1.7 kJ/mol)**

tautomer A: tautomer B, ΔH (A to B) (kJ/mol), ΔG (A to B) (kJ/mol)
C=C(O)OC(C)[SiH3]: CC(=O)OC(C)[SiH3], -112.9, -113.1
C=C(O)OC(C)CCC: CCCC(C)OC(C)=O, -110.5, -113.4
C=C(O)C(C)(C)CC: CCC(C)(C)C(C)=O, -46.2, -50.1
CCC(C)(C)C=C(O)O: CCC(C)(C)CC(=O)O, -111.6, -109.0
C=C(O)CC(C)(C)CC: CCC(C)(C)CC(C)=O, -50.2, -52.8
CCC(C)(C)C=C(C)O: CCC(C)(C)CC(C)=O, -49.1, -50.3
C=C(O)NC(C)(C)CC: CCC(C)(C)NC(C)=O, -109.9, -112.8
CCC(C)(C)N=C(C)O: CCC(C)(C)NC(C)=O, -65.2, -68.3
C#CC(C)(C)C=C(C)O: C#CC(C)(C)CC(C)=O, -37.0, -38.4
C#CC(C)(C)CC(=C)O: C#CC(C)(C)CC(C)=O, -42.4, -45.1
C#CCC(C)(C)C(=C)O: C#CCC(C)(C)C(C)=O, -47.8, -50.9